## Calculated conformers of COC(=O)[C@H]1CC[C@@](/N=N/[C@@H]2C[C@](Br)(NN)[C@@H]2CN)(S(N)(=O)=O)C1 (gas phase, atoms numbered as in the SMILES, hydrogens last, from a machine-learned potential, ±0.4 kJ/mol)

conformer,shape,energy above the lowest (kJ/mol)
1,C1-O2-C3-O4 0°; O2-C3-C5-C6 175°; C7-C8-N9-N10 140°; N9-N10-C11-C12 -105°; C12-C13-N15-N16 -175°; hydrogen bond N16-H···N19 2.05 Å; hydrogen bond N19-H···O23 2.09 Å,0.00
2,C1-O2-C3-O4 1°; O2-C3-C5-C6 71°; C7-C8-N9-N10 21°; N9-N10-C11-C12 -4°; C12-C13-N15-N16 68°,2.59
3,C1-O2-C3-O4 -5°; O2-C3-C5-C6 -150°; C7-C8-N9-N10 22°; N9-N10-C11-C12 -33°; C12-C13-N15-N16 177°; hydrogen bond N16-H···N19 2.12 Å,6.85
4,C1-O2-C3-O4 -1°; O2-C3-C5-C6 173°; C7-C8-N9-N10 -106°; N9-N10-C11-C12 -25°; C12-C13-N15-N16 -173°,14.16
5,C1-O2-C3-O4 -1°; O2-C3-C5-C6 170°; C7-C8-N9-N10 -110°; N9-N10-C11-C12 152°; C12-C13-N15-N16 67°,25.79